**Enthalpies of isomers (computed, gas phase, 298.15 K)**

**C5H10O2S2 (±0.19 kcal/mol)**

isomer: ΔH relative to the lowest isomer listed (kcal/mol)
CSCO/C=C/[S@](C)=O: 0.0
CSCO/C=C\[S@](C)=O: 2.5

**C8H16N2O (±0.5 kcal/mol)**

ON[C@H]1CC[C@@H]2CCC[C@H]2N1: 0.0
C=CO[C@H](/C=C/N(C)C)CN: 12.3

**C7H8N2 (±0.19 kcal/mol)**

N#CC/C=C/CCC#N: 0.0
N#CC/C=C\CCC#N: 1.5

**C18H18 (±0.8 kcal/mol)**

C=C(C)c1cccc(/C=C/c2ccc(C)cc2)c1: 0.0
C(=C\C1CCC1)/c1cccc(-c2ccccc2)c1: 10.7